Bonds broken and formed (computed, gas phase, 298.15 K, bond dissociation enthalpies in kcal/mol, from a machine-learned potential, ±0.6 kcal/mol)

OCCCBr + ClCl -> ClCCBr + OCCl; broken C-C in OCCCBr 85.2, Cl-Cl in ClCl 57.8; formed C-Cl in ClCCBr 82.0, C-Cl in OCCl 83.2; ΔH 143.0 - 165.2 = -22.2 kcal/mol

COC(Br)(NC(=O)c1nnon1)c1cnnnc1CO + O -> Oc1nnon1 + COC(Br)(NC=O)c1cnnnc1CO; broken C-C in COC(Br)(NC(=O)c1nnon1)c1cnnnc1CO 109.2, O-H in O 118.6; formed C-O in Oc1nnon1 121.9, C-H in COC(Br)(NC=O)c1cnnnc1CO 94.6; ΔH 227.8 - 216.5 = 11.3 kcal/mol